## Isomers, computed (gas phase, 298.15 K)

### C14H24BN2O4P (±0.3 kcal/mol)

{"isomer": "CP(C)[C@@H]1CCC[C@@H](C(=O)Oc2ccn(B(O)O)c2)C[C@H]1N", "delta_h_relative_to_the_lowest_isomer_listed_kcal_per_mol": 4.4}
{"isomer": "CP(C)[C@@H]1CCC[C@H](C(=O)Oc2ccn(B(O)O)c2)C[C@H]1N", "delta_h_relative_to_the_lowest_isomer_listed_kcal_per_mol": 0.1}
{"isomer": "CP(C)[C@@H]1CCC[C@H](C(=O)Oc2ccn(B(O)O)c2)C[C@@H]1N", "delta_h_relative_to_the_lowest_isomer_listed_kcal_per_mol": 0.0}
{"isomer": "CP(C)[C@@H]1CCC[C@@H](C(=O)Oc2ccn(B(O)O)c2)C[C@@H]1N", "delta_h_relative_to_the_lowest_isomer_listed_kcal_per_mol": 0.0}

### C8H16O2S (±0.5 kcal/mol)

{"isomer": "CC(C)(C)C/C=C/S(C)(=O)=O", "delta_h_relative_to_the_lowest_isomer_listed_kcal_per_mol": 2.5}
{"isomer": "CS[C@@H]1COCO[C@H]1C(C)C", "delta_h_relative_to_the_lowest_isomer_listed_kcal_per_mol": 0.0}

### C9H12 (±0.19 kcal/mol)

{"isomer": "C#C[C@@H]1CC[C@@H]1CC=C", "delta_h_relative_to_the_lowest_isomer_listed_kcal_per_mol": 0.7}
{"isomer": "C#C[C@@H]1CC[C@H]1CC=C", "delta_h_relative_to_the_lowest_isomer_listed_kcal_per_mol": 0.0}

### C9H19N3O2 (±0.2 kcal/mol)

{"isomer": "CO[C@@H]1C[C@@H](/C=N/O)CN[C@@H]1N(C)C", "delta_h_relative_to_the_lowest_isomer_listed_kcal_per_mol": 1.1}
{"isomer": "CO[C@@H]1C[C@@H](/C=N\\O)CN[C@@H]1N(C)C", "delta_h_relative_to_the_lowest_isomer_listed_kcal_per_mol": 0.8}
{"isomer": "CO[C@@H]1C[C@@H](/C=N\\O)CN[C@H]1N(C)C", "delta_h_relative_to_the_lowest_isomer_listed_kcal_per_mol": 0.5}
{"isomer": "CO[C@@H]1C[C@@H](/C=N/O)CN[C@H]1N(C)C", "delta_h_relative_to_the_lowest_isomer_listed_kcal_per_mol": 0.0}